**Conformers (calculated, isolated molecules, atoms numbered as in the SMILES, hydrogens last, from a machine-learned potential, ±0.4 kJ/mol)**

C=C[C@@H]1S[C@@H](Cl)[C@@H](SC)[C@H]2CCC[C@@H](N)[C@@H]21:

| conformer | shape | ΔE (kJ/mol) |
| --- | --- | --- |
| 1 | C1-C2-C3-S4 -121°; C5-C7-S8-C9 -119°; C13-C14-N15-H34 -60°; C2 on C3 axial; Cl6 on C5 equatorial; S8 on C7 axial; C11 on C10 equatorial; C14 on C16 equatorial; C7 on C10 equatorial; N15 on C14 equatorial; C3 on C16 equatorial | 0.00 |
| 2 | C1-C2-C3-S4 -2°; C5-C7-S8-C9 -125°; C13-C14-N15-H34 -56°; C2 on C3 axial; Cl6 on C5 equatorial; S8 on C7 axial; C11 on C10 equatorial; C14 on C16 equatorial; C7 on C10 equatorial; N15 on C14 equatorial; C3 on C16 equatorial | 0.81 |
| 3 | C1-C2-C3-S4 -108°; C5-C7-S8-C9 -126°; C13-C14-N15-H34 72°; C2 on C3 axial; Cl6 on C5 equatorial; S8 on C7 axial; C11 on C10 equatorial; C14 on C16 equatorial; C7 on C10 equatorial; N15 on C14 equatorial; C3 on C16 equatorial | 3.36 |
| 4 | C1-C2-C3-S4 115°; C5-C7-S8-C9 -130°; C13-C14-N15-H34 -64°; C2 on C3 axial; Cl6 on C5 equatorial; S8 on C7 axial; C11 on C10 equatorial; C14 on C16 equatorial; C7 on C10 equatorial; N15 on C14 equatorial; C3 on C16 equatorial | 7.77 |
| 5 | C1-C2-C3-S4 -123°; C5-C7-S8-C9 -66°; C13-C14-N15-H34 54° | 9.77 |

C=C[C@@H]1S[C@@H](Cl)[C@H](SC)[C@H]2CCC[C@@H](N)[C@@H]21:

| conformer | shape | ΔE (kJ/mol) |
| --- | --- | --- |
| 1 | C1-C2-C3-S4 -8°; C5-C7-S8-C9 -62°; C13-C14-N15-H34 -58°; C2 on C3 axial; Cl6 on C5 equatorial; S8 on C7 equatorial; C11 on C10 equatorial; C14 on C16 equatorial; C7 on C10 equatorial; N15 on C14 equatorial; C3 on C16 equatorial | 0.00 |
| 2 | C1-C2-C3-S4 -122°; C5-C7-S8-C9 161°; C13-C14-N15-H34 -62° | 2.09 |
| 3 | C1-C2-C3-S4 -114°; C5-C7-S8-C9 101°; C13-C14-N15-H34 55° | 20.10 |
| 4 | C1-C2-C3-S4 138°; C5-C7-S8-C9 70°; C13-C14-N15-H34 -66° | 21.50 |
| 5 | C1-C2-C3-S4 -111°; C5-C7-S8-C9 -56°; C13-C14-N15-H34 55° | 23.82 |

C=C[C@@H]1S[C@H](Cl)[C@@H](SC)[C@@H]2CCC[C@@H](N)[C@@H]21:

| conformer | shape | ΔE (kJ/mol) |
| --- | --- | --- |
| 1 | C1-C2-C3-S4 -116°; C5-C7-S8-C9 52°; C13-C14-N15-H34 -169° | 0.00 |
| 2 | C1-C2-C3-S4 -122°; C5-C7-S8-C9 -96°; C13-C14-N15-H34 -64° | 1.39 |
| 3 | C1-C2-C3-S4 -116°; C5-C7-S8-C9 -96°; C13-C14-N15-H34 63° | 1.48 |
| 4 | C1-C2-C3-S4 -115°; C5-C7-S8-C9 -95°; C13-C14-N15-H34 -59° | 1.51 |
| 5 | C1-C2-C3-S4 5°; C5-C7-S8-C9 -97°; C13-C14-N15-H34 -172° | 1.56 |

CCO[SiH2]c1ccc(C#N)cc1:

| conformer | shape | ΔE (kJ/mol) |
| --- | --- | --- |
| 1 | C1-C2-O3-Si4 177°; C2-O3-Si4-C5 61°; O3-Si4-C5-C6 51° | 0.00 |
| 2 | C1-C2-O3-Si4 -171°; C2-O3-Si4-C5 62°; O3-Si4-C5-C6 49° | 0.07 |
| 3 | C1-C2-O3-Si4 -175°; C2-O3-Si4-C5 -59°; O3-Si4-C5-C6 121° | 0.12 |
| 4 | C1-C2-O3-Si4 -178°; C2-O3-Si4-C5 176°; O3-Si4-C5-C6 157° | 1.45 |